**Conformers (calculated, gas phase, atoms numbered as in the SMILES, hydrogens last, machine-learned potential, ±0.1 kcal/mol)**

O=C(Nc1ccccc1)N[C@@H]1[C@@H]2CCS[C@@H]2C[C@H]1B(O)O

conformer: shape | relative energy (kcal/mol)
1: O1-C2-N3-C4 172°; C2-N3-C4-C5 66°; O1-C2-N10-C11 -5°; C2-N10-C11-C12 -138°; C17-C18-B19-O20 -66°; hydrogen bond O21-H···O1 1.81 Å | 0.00
2: O1-C2-N3-C4 173°; C2-N3-C4-C5 57°; O1-C2-N10-C11 -15°; C2-N10-C11-C12 -66°; C17-C18-B19-O20 144° | 2.40
3: O1-C2-N3-C4 -172°; C2-N3-C4-C5 103°; O1-C2-N10-C11 -15°; C2-N10-C11-C12 -72°; C17-C18-B19-O20 152° | 2.56
4: O1-C2-N3-C4 179°; C2-N3-C4-C5 50°; O1-C2-N10-C11 -7°; C2-N10-C11-C12 165°; C17-C18-B19-O20 -102° | 2.69
5: O1-C2-N3-C4 -166°; C2-N3-C4-C5 50°; O1-C2-N10-C11 21°; C2-N10-C11-C12 -151°; C17-C18-B19-O20 29° | 3.91

O=C(Nc1ccccc1)N[C@@H]1[C@@H]2CCS[C@H]2C[C@@H]1B(O)O

1: O1-C2-N3-C4 -3°; C2-N3-C4-C5 -29°; O1-C2-N10-C11 -11°; C2-N10-C11-C12 -147°; C17-C18-B19-O20 -165°; hydrogen bond O20-H···O1 1.82 Å | 0.00
2: O1-C2-N3-C4 -167°; C2-N3-C4-C5 -71°; O1-C2-N10-C11 -6°; C2-N10-C11-C12 -86°; C17-C18-B19-O20 139°; hydrogen bond N10-H···O21 2.20 Å | 1.52
3: O1-C2-N3-C4 174°; C2-N3-C4-C5 58°; O1-C2-N10-C11 -5°; C2-N10-C11-C12 99°; C17-C18-B19-O20 29° | 3.33
4: O1-C2-N3-C4 -10°; C2-N3-C4-C5 -145°; O1-C2-N10-C11 -168°; C2-N10-C11-C12 -164°; C17-C18-B19-O20 168° | 5.42

O=C(Nc1ccccc1)N[C@@H]1[C@@H]2CCS[C@H]2C[C@H]1B(O)O

1: O1-C2-N3-C4 174°; C2-N3-C4-C5 57°; O1-C2-N10-C11 -5°; C2-N10-C11-C12 -173°; C17-C18-B19-O20 -2°; hydrogen bond O21-H···O1 1.80 Å | 0.00
2: O1-C2-N3-C4 -1°; C2-N3-C4-C5 -11°; O1-C2-N10-C11 9°; C2-N10-C11-C12 -173°; C17-C18-B19-O20 172°; hydrogen bond O20-H···O1 1.83 Å | 1.19
3: O1-C2-N3-C4 -1°; C2-N3-C4-C5 -158°; O1-C2-N10-C11 -8°; C2-N10-C11-C12 -171°; C17-C18-B19-O20 -5°; hydrogen bond O21-H···O1 1.84 Å | 4.47
4: O1-C2-N3-C4 -5°; C2-N3-C4-C5 5°; O1-C2-N10-C11 159°; C2-N10-C11-C12 -71°; C17-C18-B19-O20 -65° | 7.61
5: O1-C2-N3-C4 -174°; C2-N3-C4-C5 126°; O1-C2-N10-C11 2°; C2-N10-C11-C12 -125°; C17-C18-B19-O20 -97° | 10.06